One bond to hydrogen stretched or pressed, calculated positions (Å) and forces (eV/Å, ±0.009). Atoms in the order of the SMILES, hydrogens last

molecule	bond	relaxed length (Å)	length (Å)	force on H, away from its neighbour (eV/Å)	energy above the relaxed shape (eV)
C#CC[C@H]1C=C(C(C)(C)C)C1	C1–H12	1.062	0.934	7.407	0.417
C[C@H](O)CO	C1–H8	1.089	0.959	6.362	0.364
CC(=O)NCC1CC1	N4–H12	1.002	1.102	-3.400	0.189
O=C=C(Cc1ccc(F)cc1)OC(F)(F)F	C4–H17	1.091	1.419	-4.303	0.961

C#CC[C@H]1C=C(C(C)(C)C)C1

atom	x (Å)	y (Å)	z (Å)	Fx (eV/Å)	Fy (eV/Å)	Fz (eV/Å)
C1	-0.476	2.736	-4.048	-0.052	-0.401	7.561
C2	-0.492	2.680	-2.843	0.003	0.004	-0.163
C3	-0.473	2.573	-1.386	-0.032	0.006	-0.011
C4	0.578	1.583	-0.901	0.041	0.007	0.017
C5	0.528	1.219	0.569	-0.006	-0.004	-0.028
C6	0.255	-0.077	0.341	0.001	-0.003	-0.006
C7	0.040	-1.279	1.204	0.017	0.001	0.018
C8	1.084	-2.340	0.846	-0.006	-0.007	0.001
C9	0.175	-0.894	2.673	0.017	0.011	-0.008
C10	-1.359	-1.840	0.940	-0.010	-0.005	-0.019
C11	0.257	0.080	-1.171	-0.032	-0.012	0.010
H12	-0.470	2.785	-4.981	0.047	0.392	-7.396
H13	-1.456	2.252	-1.031	0.010	0.003	-0.004
H14	-0.285	3.558	-0.955	0.004	0.007	0.007
H15	1.563	1.883	-1.263	-0.014	-0.004	0.001
H16	0.670	1.803	1.467	0.004	0.014	0.020
H17	0.935	-3.234	1.453	-0.002	0.003	0.000
H18	1.005	-2.627	-0.203	0.000	0.000	-0.003
H19	2.092	-1.967	1.024	0.005	0.004	0.002
H20	-0.557	-0.132	2.945	0.000	-0.005	0.002
H21	0.013	-1.765	3.309	-0.003	-0.003	0.003
H22	1.171	-0.500	2.881	-0.015	-0.004	-0.001
H23	-1.526	-2.734	1.542	-0.002	-0.003	0.003
H24	-2.126	-1.107	1.194	-0.002	0.003	0.002
H25	-1.480	-2.111	-0.109	-0.001	0.003	0.001
H26	-0.701	-0.084	-1.668	0.009	0.002	0.005
H27	1.033	-0.468	-1.705	0.015	-0.006	-0.010

C[C@H](O)CO

atom	x (Å)	y (Å)	z (Å)	Fx (eV/Å)	Fy (eV/Å)	Fz (eV/Å)
C1	-0.590	-0.832	1.274	3.357	-3.979	-3.010
C2	-0.369	-0.381	-0.150	0.091	-0.134	0.005
O3	0.393	-1.380	-0.806	0.007	0.049	-0.081
C4	0.360	0.942	-0.211	0.015	-0.004	0.007
O5	0.559	1.235	-1.590	0.009	0.025	-0.002
H6	0.365	-0.947	1.785	0.039	-0.073	-0.064
H7	-1.101	-1.792	1.284	0.076	-0.062	-0.056
H8	-1.125	-0.196	1.752	-3.550	4.218	3.176
H9	-1.332	-0.258	-0.658	-0.013	0.002	-0.008
H10	0.653	-1.008	-1.655	-0.008	-0.028	0.036
H11	1.319	0.847	0.308	-0.014	0.001	-0.009
H12	-0.236	1.721	0.271	0.003	0.003	0.006
H13	1.176	1.963	-1.668	-0.013	-0.017	0.000

CC(=O)NCC1CC1

atom	x (Å)	y (Å)	z (Å)	Fx (eV/Å)	Fy (eV/Å)	Fz (eV/Å)
C1	-1.727	0.622	2.468	-0.019	0.001	0.003
C2	-0.490	0.349	1.649	-0.118	-0.042	0.002
O3	0.493	1.067	1.714	0.016	-0.015	-0.015
N4	-0.547	-0.745	0.843	-2.764	-1.663	-0.148
C5	0.532	-1.080	-0.069	-0.036	-0.020	-0.044
C6	0.340	-0.520	-1.451	-0.001	-0.022	0.006
C7	1.556	-0.134	-2.243	-0.013	0.001	-0.023
C8	0.648	0.929	-1.687	0.023	0.015	0.006
H9	-2.172	1.550	2.118	-0.001	0.011	0.002
H10	-2.468	-0.173	2.408	0.008	0.001	0.003
H11	-1.431	0.764	3.504	0.004	0.003	0.014
H12	-1.495	-1.304	0.784	2.915	1.742	0.172
H13	0.630	-2.165	-0.102	0.005	-0.013	-0.004
H14	1.443	-0.670	0.366	-0.016	0.003	0.009
H15	-0.488	-0.937	-2.011	0.003	-0.002	0.006
H16	1.545	-0.307	-3.309	0.005	0.001	0.016
H17	2.518	-0.265	-1.771	0.002	-0.005	0.002
H18	0.997	1.494	-0.835	-0.003	-0.003	0.000
H19	0.028	1.472	-2.382	-0.009	0.003	-0.007

O=C=C(Cc1ccc(F)cc1)OC(F)(F)F

atom	x (Å)	y (Å)	z (Å)	Fx (eV/Å)	Fy (eV/Å)	Fz (eV/Å)
O1	-0.806	-0.933	2.417	-0.012	-0.009	-0.029
C2	-1.201	-0.469	1.430	0.059	0.037	0.059
C3	-1.658	0.046	0.296	0.013	0.353	-0.300
C4	-0.778	0.666	-0.746	-0.899	3.225	-0.069
C5	0.670	0.522	-0.363	-0.065	0.332	0.027
C6	1.319	1.523	0.358	0.050	-0.033	0.037
C7	2.643	1.373	0.757	-0.002	-0.014	0.007
C8	3.301	0.203	0.426	-0.010	-0.001	-0.007
F9	4.579	0.050	0.804	-0.004	0.004	0.000
C10	2.690	-0.814	-0.284	0.006	0.017	0.026
C11	1.368	-0.645	-0.674	-0.066	-0.005	-0.053
O12	-3.052	0.129	0.152	0.022	-0.035	0.017
C13	-3.626	-0.964	-0.402	-0.004	0.000	-0.015
F14	-3.092	-1.273	-1.585	0.004	-0.001	-0.003
F15	-3.508	-2.041	0.373	0.009	-0.006	0.010
F16	-4.905	-0.702	-0.571	-0.004	0.010	0.005
H17	-1.120	2.036	-0.882	1.019	-4.164	0.371
H18	-0.965	0.184	-1.707	-0.107	0.317	-0.038
H19	0.787	2.430	0.610	-0.013	-0.004	-0.028
H20	3.160	2.141	1.313	-0.003	-0.004	-0.006
H21	3.243	-1.710	-0.521	0.001	-0.008	-0.007
H22	0.870	-1.430	-1.229	0.008	-0.011	-0.007